Isomers (calculated, gas phase, 298.15 K)

C6H10O4S (±0.2 kcal/mol):

isomer	ΔH relative to the lowest isomer listed (kcal/mol)
CS(=O)(=O)C/C=C\CC(=O)O	1.3
CS(=O)(=O)C/C=C/CC(=O)O	0.0

C6H10OS (±0.18 kcal/mol):

isomer	ΔH relative to the lowest isomer listed (kcal/mol)
C[C@]12CC[C@H]1SCO2	0.0
C[C@]12CC[C@@H]1SCO2	26.9

C6H12NP (±0.4 kcal/mol):

isomer	ΔH relative to the lowest isomer listed (kcal/mol)
CP(C)N1C=CCC1	9.6
CP(C)/C=C/C=C/N	18.4
CP(C)[C@H]1C=C1CN	58.4
CC[C@H](C#N)P(C)C	0.0
C=CC(=N)CP(C)C	17.6
C/N=C/C=C/P(C)C	23.0

C12H17N3S (±0.7 kcal/mol):

isomer	ΔH relative to the lowest isomer listed (kcal/mol)
c1cc2c([nH]1)CC[C@H]2/N=N/[C@@H]1CCCCS1	28.6
c1nnc2c(n1)C[C@H](CC1CCCC1)SC2	14.9
c1nnc2c(c1CNC1CCCCC1)CS2	34.7
C#Cn1ccc(S[C@H]2CCCCN2)c1NC	53.1
CN(c1ccccc1)[C@H]1N[C@@H]2NCC[C@@H]2S1	6.7
C[C@H](c1cnccn1)[C@]12CCN[C@H]1CSC2	0.0

C4H4F5N (±0.2 kcal/mol):

isomer	ΔH relative to the lowest isomer listed (kcal/mol)
FC(F)[C@H]1N[C@@H]1C(F)(F)F	0.0
FC(F)[C@H]1N[C@H]1C(F)(F)F	1.6

C13H17NOS2 (±0.3 kcal/mol):

isomer	ΔH relative to the lowest isomer listed (kcal/mol)
CC[C@]1(/C(=N\O)SC)CSc2cc(C)ccc21	0.9
CC[C@]1(/C(=N/O)SC)CSc2cc(C)ccc21	0.0

C14H20O2S (±0.3 kcal/mol):

isomer	ΔH relative to the lowest isomer listed (kcal/mol)
CC(C)(C)C/C=C\c1cccc(S(C)(=O)=O)c1	1.7
CC(C)(C)C/C=C/c1cccc(S(C)(=O)=O)c1	0.0

C7H10O4 (±0.5 kcal/mol):

isomer	ΔH relative to the lowest isomer listed (kcal/mol)
C=C[C@H](CO)O/C=C/C(=O)O	13.1
COC(=O)CC(=O)C[C@H]1CO1	17.2
CC#CCOC(=O)OCCO	28.2
CC(=O)C/C=C\OCC(=O)O	0.0